**Conformers, calculated (isolated molecules, atoms numbered as in the SMILES, hydrogens last, ±0.1 kcal/mol)**

**CC[C@H]1C[C@H]2CNC[C@@H]2CC[C@@H]1CCO**

conformer: shape | energy above the lowest (kcal/mol)
- 1: C1-C2-C3-C4 162°; C11-C12-C13-C14 53°; C12-C13-C14-O15 56°; C13-C14-O15-H40 62° | 0.00
- 2: C1-C2-C3-C4 -69°; C11-C12-C13-C14 -63°; C12-C13-C14-O15 179°; C13-C14-O15-H40 -178° | 0.18
- 3: C1-C2-C3-C4 54°; C11-C12-C13-C14 -65°; C12-C13-C14-O15 -179°; C13-C14-O15-H40 -57° | 0.32
- 4: C1-C2-C3-C4 -66°; C11-C12-C13-C14 53°; C12-C13-C14-O15 57°; C13-C14-O15-H40 179° | 0.37
- 5: C1-C2-C3-C4 55°; C11-C12-C13-C14 154°; C12-C13-C14-O15 175°; C13-C14-O15-H40 59° | 0.48

**CSCNCS**

- 1: C1-S2-C3-N4 62°; S2-C3-N4-C5 67°; C3-N4-C5-S6 60°; N4-C5-S6-H15 -84° | 0.00
- 2: C1-S2-C3-N4 63°; S2-C3-N4-C5 60°; C3-N4-C5-S6 -90°; N4-C5-S6-H15 69° | 0.13
- 3: C1-S2-C3-N4 -65°; S2-C3-N4-C5 177°; C3-N4-C5-S6 64°; N4-C5-S6-H15 -77° | 0.58
- 4: C1-S2-C3-N4 -66°; S2-C3-N4-C5 -180°; C3-N4-C5-S6 60°; N4-C5-S6-H15 74° | 0.63
- 5: C1-S2-C3-N4 -175°; S2-C3-N4-C5 -71°; C3-N4-C5-S6 84°; N4-C5-S6-H15 -69° | 1.98

**CCC(=O)N(C)CC1CCC1**

- 1: C1-C2-C3-O4 3°; C2-C3-N5-C6 9°; C3-N5-C7-C8 -98°; N5-C7-C8-C9 170° | 0.00
- 2: C1-C2-C3-O4 1°; C2-C3-N5-C6 -11°; C3-N5-C7-C8 83°; N5-C7-C8-C9 177° | 0.17
- 3: C1-C2-C3-O4 2°; C2-C3-N5-C6 178°; C3-N5-C7-C8 89°; N5-C7-C8-C9 72° | 0.29
- 4: C1-C2-C3-O4 1°; C2-C3-N5-C6 179°; C3-N5-C7-C8 -108°; N5-C7-C8-C9 66° | 0.41
- 5: C1-C2-C3-O4 3°; C2-C3-N5-C6 179°; C3-N5-C7-C8 -108°; N5-C7-C8-C9 67° | 0.47

**O=C(COC(F)(F)F)C(=O)C[N+](=O)[O-]**

- 1: O1-C2-C3-O4 0°; C2-C3-O4-C5 95°; C3-O4-C5-F6 67°; O1-C2-C9-O10 -158°; C2-C9-C11-N12 61° | 0.00
- 2: O1-C2-C3-O4 -1°; C2-C3-O4-C5 96°; C3-O4-C5-F6 -174°; O1-C2-C9-O10 154°; C2-C9-C11-N12 -62° | 0.13
- 3: O1-C2-C3-O4 1°; C2-C3-O4-C5 -177°; C3-O4-C5-F6 61°; O1-C2-C9-O10 -154°; C2-C9-C11-N12 65° | 0.14
- 4: O1-C2-C3-O4 -1°; C2-C3-O4-C5 -96°; C3-O4-C5-F6 -67°; O1-C2-C9-O10 -179°; C2-C9-C11-N12 179° | 0.56
- 5: O1-C2-C3-O4 0°; C2-C3-O4-C5 -180°; C3-O4-C5-F6 180°; O1-C2-C9-O10 180°; C2-C9-C11-N12 180° | 0.64

**O=C(O)CCC(=O)c1ccc(C(F)(F)F)cc1**

- 1: O1-C2-O3-H18 -1°; O1-C2-C4-C5 14°; C2-C4-C5-C6 67°; C4-C5-C6-O7 9°; C5-C6-C8-C9 -4° | 0.00
- 2: O1-C2-O3-H18 0°; O1-C2-C4-C5 0°; C2-C4-C5-C6 180°; C4-C5-C6-O7 0°; C5-C6-C8-C9 0° | 0.54
- 3: O1-C2-O3-H18 1°; O1-C2-C4-C5 0°; C2-C4-C5-C6 -69°; C4-C5-C6-O7 -41°; C5-C6-C8-C9 -32° | 0.86
- 4: O1-C2-O3-H18 2°; O1-C2-C4-C5 -155°; C2-C4-C5-C6 62°; C4-C5-C6-O7 1°; C5-C6-C8-C9 180° | 1.51
- 5: O1-C2-O3-H18 0°; O1-C2-C4-C5 -112°; C2-C4-C5-C6 179°; C4-C5-C6-O7 1°; C5-C6-C8-C9 -4° | 2.03

**C#CCc1ccc(S(C)(=O)=O)o1**

- 1: C2-C3-C4-C5 1°; C6-C7-S8-C9 -110° | 0.00
- 2: C2-C3-C4-C5 111°; C6-C7-S8-C9 -113° | 0.71